Electron affinities of radicals, computed (gas phase, 298.15 K, from a machine-learned potential, ±1.9 kJ/mol)

| radical | anion | electron affinity (kJ/mol) |
| --- | --- | --- |
| [C]#CCC=CCC#N | [C-]#CCC=CCC#N | 311 |
| C#CCC=C[CH]C#N | C#CCC=C[CH-]C#N | 173 |